Electron affinities of radicals, computed (isolated molecules, 298.15 K, machine-learned potential, ±1.9 kJ/mol):

radical: anion, electron affinity (kJ/mol)
[O]NC1CCCC1O: [O-]NC1CCCC1O, 119
O[N]C1CCCC1O: O[N-]C1CCCC1O, 75
[O]C1CCCC1NO: [O-]C1CCCC1NO, 257
[O]C(=O)c1cccc(CCC(F)(F)F)c1: O=C([O-])c1cccc(CCC(F)(F)F)c1, 365
[CH2]C(=O)Nc1ccc(C(=O)c2ccncn2)c(Br)c1C#N: [CH2-]C(=O)Nc1ccc(C(=O)c2ccncn2)c(Br)c1C#N, 260
CC(=O)[N]c1ccc(C(=O)c2ccncn2)c(Br)c1C#N: CC(=O)[N-]c1ccc(C(=O)c2ccncn2)c(Br)c1C#N, 358
[CH2]C(=O)CNC(N)=S: [CH2-]C(=O)CNC(N)=S, 271
CC(=O)[CH]NC(N)=S: CC(=O)[CH-]NC(N)=S, 227
CC(=O)C[N]C(N)=S: CC(=O)C[N-]C(N)=S, 313
CC(=O)CNC([NH])=S: CC(=O)CNC([NH-])=S, 291
CCC=CN(C)C[CH]C#N: CCC=CN(C)C[CH-]C#N, 171
CCOC1=C[N]C=C1C: CCOc1c[n-]cc1C, 183